Reaction enthalpies from bond strengths, computed (gas phase, 298.15 K, bond dissociation enthalpies in kcal/mol, from a machine-learned potential, ±0.5 kcal/mol)

O=Cn1ncnc1Br + [H][H] (hydrogen) → Br (hydrogen bromide) + O=Cn1cncn1; broken Br-C in O=Cn1ncnc1Br 82.9, H-H in [H][H] (hydrogen) 104.1; formed Br-H in Br (hydrogen bromide) 87.2, C-H in O=Cn1cncn1 119.8; ΔH 187.0 - 207.0 = -20.0 kcal/mol